Computed bond strengths (gas phase, 298.15 K, some bonds left out, ±2 kJ/mol):

CC(=O)NC[SiH2]CCO:

{"bond": "O-H", "radicals_formed": "CC(=O)NC[SiH2]CC[O] + hydrogen atom ([H])", "bond_dissociation_enthalpy_kj_per_mol": 438}
{"bond": "N-H", "radicals_formed": "CC(=O)[N]C[SiH2]CCO + hydrogen atom ([H])", "bond_dissociation_enthalpy_kj_per_mol": 417}
{"bond": "C-H", "radicals_formed": "CC(=O)NC[SiH2][CH]CO + hydrogen atom ([H])", "bond_dissociation_enthalpy_kj_per_mol": 411}
{"bond": "C-H", "radicals_formed": "[CH2]C(=O)NC[SiH2]CCO + hydrogen atom ([H])", "bond_dissociation_enthalpy_kj_per_mol": 410}
{"bond": "C-N", "radicals_formed": "acetyl radical (C[C]=O) + [NH]C[SiH2]CCO", "bond_dissociation_enthalpy_kj_per_mol": 397}
{"bond": "C-H", "radicals_formed": "CC(=O)NC[SiH2]C[CH]O + hydrogen atom ([H])", "bond_dissociation_enthalpy_kj_per_mol": 393}
{"bond": "C-O", "radicals_formed": "[CH2]C[SiH2]CNC(C)=O + hydroxyl radical ([OH])", "bond_dissociation_enthalpy_kj_per_mol": 390}
{"bond": "Si-H", "radicals_formed": "CC(=O)NC[SiH]CCO + hydrogen atom ([H])", "bond_dissociation_enthalpy_kj_per_mol": 389}
{"bond": "C-N", "radicals_formed": "CC([NH])=O + [CH2][SiH2]CCO", "bond_dissociation_enthalpy_kj_per_mol": 387}
{"bond": "C-Si", "radicals_formed": "CC(=O)NC[SiH2] + [CH2]CO", "bond_dissociation_enthalpy_kj_per_mol": 378}
{"bond": "C-C", "radicals_formed": "methyl radical ([CH3]) + O=[C]NC[SiH2]CCO", "bond_dissociation_enthalpy_kj_per_mol": 366}
{"bond": "C-H", "radicals_formed": "CC(=O)N[CH][SiH2]CCO + hydrogen atom ([H])", "bond_dissociation_enthalpy_kj_per_mol": 364}
{"bond": "C-C", "radicals_formed": "[CH2][SiH2]CNC(C)=O + [CH2]O", "bond_dissociation_enthalpy_kj_per_mol": 358}
{"bond": "C-Si", "radicals_formed": "[CH2]NC(C)=O + OCC[SiH2]", "bond_dissociation_enthalpy_kj_per_mol": 340}

CC(=O)NC[SiH2]S:

{"bond": "N-H", "radicals_formed": "CC(=O)[N]C[SiH2]S + hydrogen atom ([H])", "bond_dissociation_enthalpy_kj_per_mol": 430}
{"bond": "C-H", "radicals_formed": "[CH2]C(=O)NC[SiH2]S + hydrogen atom ([H])", "bond_dissociation_enthalpy_kj_per_mol": 412}
{"bond": "C-N", "radicals_formed": "acetyl radical (C[C]=O) + [NH]C[SiH2]S", "bond_dissociation_enthalpy_kj_per_mol": 392}
{"bond": "S-Si", "radicals_formed": "CC(=O)NC[SiH2] + sulfanyl radical ([SH])", "bond_dissociation_enthalpy_kj_per_mol": 385}
{"bond": "C-N", "radicals_formed": "CC([NH])=O + [CH2][SiH2]S", "bond_dissociation_enthalpy_kj_per_mol": 382}
{"bond": "Si-H", "radicals_formed": "CC(=O)NC[SiH]S + hydrogen atom ([H])", "bond_dissociation_enthalpy_kj_per_mol": 377}
{"bond": "S-H", "radicals_formed": "CC(=O)NC[SiH2][S] + hydrogen atom ([H])", "bond_dissociation_enthalpy_kj_per_mol": 376}
{"bond": "C-C", "radicals_formed": "methyl radical ([CH3]) + O=[C]NC[SiH2]S", "bond_dissociation_enthalpy_kj_per_mol": 372}
{"bond": "C-H", "radicals_formed": "CC(=O)N[CH][SiH2]S + hydrogen atom ([H])", "bond_dissociation_enthalpy_kj_per_mol": 365}
{"bond": "C-Si", "radicals_formed": "[CH2]NC(C)=O + [SiH2]S", "bond_dissociation_enthalpy_kj_per_mol": 327}

CC(=O)N[SiH2]Cc1ccccc1:

{"bond": "N-Si", "radicals_formed": "CC([NH])=O + [SiH2]Cc1ccccc1", "bond_dissociation_enthalpy_kj_per_mol": 482}
{"bond": "C-H", "radicals_formed": "CC(=O)N[SiH2]Cc1cc[c]cc1 + hydrogen atom ([H])", "bond_dissociation_enthalpy_kj_per_mol": 473}
{"bond": "C-H", "radicals_formed": "CC(=O)N[SiH2]Cc1[c]cccc1 + hydrogen atom ([H])", "bond_dissociation_enthalpy_kj_per_mol": 471}
{"bond": "C-H", "radicals_formed": "CC(=O)N[SiH2]Cc1c[c]ccc1 + hydrogen atom ([H])", "bond_dissociation_enthalpy_kj_per_mol": 470}
{"bond": "N-H", "radicals_formed": "CC(=O)[N][SiH2]Cc1ccccc1 + hydrogen atom ([H])", "bond_dissociation_enthalpy_kj_per_mol": 466}
{"bond": "C-N", "radicals_formed": "acetyl radical (C[C]=O) + [NH][SiH2]Cc1ccccc1", "bond_dissociation_enthalpy_kj_per_mol": 445}
{"bond": "C-C", "radicals_formed": "[CH2][SiH2]NC(C)=O + phenyl radical ([c]1ccccc1)", "bond_dissociation_enthalpy_kj_per_mol": 432}
{"bond": "C-H", "radicals_formed": "[CH2]C(=O)N[SiH2]Cc1ccccc1 + hydrogen atom ([H])", "bond_dissociation_enthalpy_kj_per_mol": 412}
{"bond": "Si-H", "radicals_formed": "CC(=O)N[SiH]Cc1ccccc1 + hydrogen atom ([H])", "bond_dissociation_enthalpy_kj_per_mol": 390}
{"bond": "C-H", "radicals_formed": "CC(=O)N[SiH2][CH]c1ccccc1 + hydrogen atom ([H])", "bond_dissociation_enthalpy_kj_per_mol": 378}
{"bond": "C-C", "radicals_formed": "methyl radical ([CH3]) + O=[C]N[SiH2]Cc1ccccc1", "bond_dissociation_enthalpy_kj_per_mol": 374}
{"bond": "C-Si", "radicals_formed": "CC(=O)N[SiH2] + benzyl radical ([CH2]c1ccccc1)", "bond_dissociation_enthalpy_kj_per_mol": 335}

CC(=O)[SiH2]COC(F)(F)F:

{"bond": "C-F", "radicals_formed": "CC(=O)[SiH2]CO[C](F)F + fluorine atom ([F])", "bond_dissociation_enthalpy_kj_per_mol": 537}
{"bond": "C-O", "radicals_formed": "CC(=O)[SiH2]C[O] + F[C](F)F", "bond_dissociation_enthalpy_kj_per_mol": 407}
{"bond": "C-H", "radicals_formed": "[CH2]C(=O)[SiH2]COC(F)(F)F + hydrogen atom ([H])", "bond_dissociation_enthalpy_kj_per_mol": 396}
{"bond": "C-H", "radicals_formed": "CC(=O)[SiH2][CH]OC(F)(F)F + hydrogen atom ([H])", "bond_dissociation_enthalpy_kj_per_mol": 396}
{"bond": "C-O", "radicals_formed": "[CH2][SiH2]C(C)=O + [O]C(F)(F)F", "bond_dissociation_enthalpy_kj_per_mol": 382}
{"bond": "Si-H", "radicals_formed": "CC(=O)[SiH]COC(F)(F)F + hydrogen atom ([H])", "bond_dissociation_enthalpy_kj_per_mol": 379}
{"bond": "C-Si", "radicals_formed": "CC(=O)[SiH2] + [CH2]OC(F)(F)F", "bond_dissociation_enthalpy_kj_per_mol": 341}
{"bond": "C-C", "radicals_formed": "methyl radical ([CH3]) + O=[C][SiH2]COC(F)(F)F", "bond_dissociation_enthalpy_kj_per_mol": 322}
{"bond": "C-Si", "radicals_formed": "acetyl radical (C[C]=O) + FC(F)(F)OC[SiH2]", "bond_dissociation_enthalpy_kj_per_mol": 304}

CC(=O)[SiH2]CS:

{"bond": "C-H", "radicals_formed": "[CH2]C(=O)[SiH2]CS + hydrogen atom ([H])", "bond_dissociation_enthalpy_kj_per_mol": 397}
{"bond": "Si-H", "radicals_formed": "CC(=O)[SiH]CS + hydrogen atom ([H])", "bond_dissociation_enthalpy_kj_per_mol": 373}
{"bond": "S-H", "radicals_formed": "CC(=O)[SiH2]C[S] + hydrogen atom ([H])", "bond_dissociation_enthalpy_kj_per_mol": 358}
{"bond": "C-Si", "radicals_formed": "CC(=O)[SiH2] + [CH2]S", "bond_dissociation_enthalpy_kj_per_mol": 335}
{"bond": "C-C", "radicals_formed": "methyl radical ([CH3]) + O=[C][SiH2]CS", "bond_dissociation_enthalpy_kj_per_mol": 321}
{"bond": "C-S", "radicals_formed": "[CH2][SiH2]C(C)=O + sulfanyl radical ([SH])", "bond_dissociation_enthalpy_kj_per_mol": 305}
{"bond": "C-Si", "radicals_formed": "acetyl radical (C[C]=O) + [SiH2]CS", "bond_dissociation_enthalpy_kj_per_mol": 305}

CC(C)(C)[SiH2]CB(O)O:

{"bond": "B-O", "radicals_formed": "CC(C)(C)[SiH2]C[B]O + hydroxyl radical ([OH])", "bond_dissociation_enthalpy_kj_per_mol": 629}
{"bond": "O-H", "radicals_formed": "CC(C)(C)[SiH2]CB([O])O + hydrogen atom ([H])", "bond_dissociation_enthalpy_kj_per_mol": 482}
{"bond": "C-B", "radicals_formed": "[CH2][SiH2]C(C)(C)C + O[B]O", "bond_dissociation_enthalpy_kj_per_mol": 441}
{"bond": "C-H", "radicals_formed": "[CH2]C(C)(C)[SiH2]CB(O)O + hydrogen atom ([H])", "bond_dissociation_enthalpy_kj_per_mol": 413}
{"bond": "C-H", "radicals_formed": "CC(C)(C)[SiH2][CH]B(O)O + hydrogen atom ([H])", "bond_dissociation_enthalpy_kj_per_mol": 409}
{"bond": "Si-H", "radicals_formed": "CC(C)(C)[SiH]CB(O)O + hydrogen atom ([H])", "bond_dissociation_enthalpy_kj_per_mol": 389}
{"bond": "C-Si", "radicals_formed": "CC(C)(C)[SiH2] + [CH2]B(O)O", "bond_dissociation_enthalpy_kj_per_mol": 368}
{"bond": "C-C", "radicals_formed": "methyl radical ([CH3]) + C[C](C)[SiH2]CB(O)O", "bond_dissociation_enthalpy_kj_per_mol": 347}
{"bond": "C-Si", "radicals_formed": "tert-butyl radical (C[C](C)C) + OB(O)C[SiH2]", "bond_dissociation_enthalpy_kj_per_mol": 341}